Bond lengths and angles of C=C/C=C(/C(=O)OC(C)=O)C1CC1 (computed, isolated molecules, atoms numbered as in the SMILES, hydrogens last)

bond     length (Å)
C1=C2    1.340
C2-C3    1.447
C3=C4    1.349
C4-C5    1.485
C5=O6    1.194
C5-O7    1.403
O7-C8    1.360
C8-C9    1.496
C8=O10   1.200
C4-C11   1.488
C11-C12  1.506
C12-C13  1.499
C13-C11  1.506

angle       value (degrees)
C1-C2-C3    121.8
C2-C3-C4    125.4
C3-C4-C5    115.3
C3-C4-C11   123.6
C5-C4-C11   121.1
C4-C5-O6    125.9
C4-C5-O7    116.0
O6-C5-O7    117.9
C5-O7-C8    117.8
O7-C8-C9    110.5
O7-C8-O10   123.0
C9-C8-O10   126.4
C4-C11-C12  119.8
C4-C11-C13  120.1